**Electron affinities of radicals, computed (gas phase, 298.15 K, ±1.9 kJ/mol)**

radical: anion, electron affinity (kJ/mol)
CC(=O)CC=CC[NH]: CC(=O)CC=CC[NH-], 123.8
CC(=O)[CH]C=CCN: CC(=O)[CH-]C=CCN, 179.2
CC(=O)[CH]C=CCS: CC(=O)[CH-]C=CCS, 191.5
[CH2]C(=O)CC=CCS: [CH2-]C(=O)CC=CCS, 200.6
CC(=O)[CH]C=CCC=O: CC(=O)[CH-]C=CCC=O, 201.2
CC(=O)CC=C[CH]C=O: CC(=O)CC=C[CH-]C=O, 203.8
[CH2]C(=O)CC=CCC=O: [CH2-]C(=O)CC=CCC=O, 205.6
[CH2]C(=O)CC=CCN: [CH2-]C(=O)CC=CCN, 208.4
CC(=O)CC=CC[S]: CC(=O)CC=CC[S-], 237.2